Vibrations of C#Cc1ccc(-c2ccc(C#N)cc2)[nH]1, C13H8N2, computed (gas phase, harmonic)

Frequencies (harmonic, cm-1): 40, 57, 75, 120, 138, 179, 194, 278, 292, 397, 407, 434, 468, 505, 535, 536, 551, 560, 587, 615, 649, 658, 681, 687, 738, 786, 795, 846, 855, 875, 946, 973, 988, 1003, 1037, 1063, 1086, 1133, 1200, 1224, 1242, 1266, 1303, 1332, 1341, 1406, 1442, 1476, 1499, 1552, 1599, 1622, 1660, 2168, 2279, 3184, 3197, 3211, 3213, 3253, 3270, 3462, 3672
Zero-point energy: 448 kJ/mol
Entropy at 298.15 K (vibrations below 60 cm^-1 counted as 60): 464.7 J/(mol K)
Rotational constants (GHz): 2.335, 0.252, 0.229